Reaction enthalpies from bond strengths, calculated (isolated molecules, 298.15 K, bond dissociation enthalpies in kJ/mol, machine-learned potential, ±2 kJ/mol):

CC(C)C(N)C(=O)NCC=O + CCl (chloromethane) → C (methane) + CC(C)C(N)C(=O)NC(Cl)C=O; broken H-C in CC(C)C(N)C(=O)NCC=O 332.4, C-Cl in CCl (chloromethane) 349.7; formed H-C in C (methane) 438.0, C-Cl in CC(C)C(N)C(=O)NC(Cl)C=O 256.2; ΔH 682.1 - 694.2 = -12.1 kJ/mol

NCc1cncc(Cc2ccccc2)c1 + [H][H] (hydrogen) → c1ccccc1 (benzene) + Cc1cncc(CN)c1; broken C-C in NCc1cncc(Cc2ccccc2)c1 380.1, H-H in [H][H] (hydrogen) 435.4; formed C-H in c1ccccc1 (benzene) 471.0, C-H in Cc1cncc(CN)c1 376.1; ΔH 815.5 - 847.1 = -31.6 kJ/mol

NCC1CCN(Cl)C(=O)C1 + S (hydrogen sulfide) → NCS + O=C1CCCCN1Cl; broken C-C in NCC1CCN(Cl)C(=O)C1 344.7, S-H in S (hydrogen sulfide) 380.5; formed C-S in NCS 288.9, C-H in O=C1CCCCN1Cl 415.6; ΔH 725.2 - 704.5 = 20.7 kJ/mol